**Isomers, computed (gas phase, 298.15 K, from a machine-learned potential, ±0.8 kJ/mol)**

**C12H16N2O2**

isomer: relative enthalpy (kJ/mol)
- CN(C)[C@H]1COC(=O)[C@H]1c1ccc(N)cc1: 9.4
- CN(C)[C@H]1COC(=O)[C@@H]1c1ccc(N)cc1: 0.0

**C6H10O3**

- O=C(O)C[C@H]1CC[C@H]1O: 8.3
- O=C(O)C[C@H]1CC[C@@H]1O: 0.0

**C5H10BrNS**

- S[C@H]1CCC[C@@H](Br)N1: 22.7
- S[C@H]1CCC[C@H](Br)N1: 0.0

**C9H14O**

- C=C/C=C\C(=O)CC(C)C: 7.3
- C=C/C=C/C(=O)CC(C)C: 0.0